**Calculated geometry and vibrations (gas phase, Å, at the energy minimum)**

**O=C(Nc1cnco1)[C@@H]1NC[C@H]2CCCCCC[C@@H]21, C14H21N3O2**

40
O=C(Nc1cnco1)[C@@H]1NC[C@H]2CCCCCC[C@@H]21 C14H21N3O2
O -1.2133 -2.6735 -1.0861
C -1.5081 -1.7566 -0.3443
N -2.6420 -1.0112 -0.4847
C -3.5310 -1.1787 -1.5234
C -3.6372 -2.0067 -2.5886
N -4.7973 -1.6604 -3.2854
C -5.2991 -0.6829 -2.6226
O -4.5854 -0.3189 -1.5192
C -0.6236 -1.3133 0.7999
N -1.3337 -0.4956 1.7809
C -0.2653 0.0679 2.6014
C 0.7869 0.5181 1.5851
C 2.1819 0.4779 2.2030
C 3.2295 1.3739 1.5545
C 3.4814 1.1498 0.0643
C 2.4729 1.8121 -0.8966
C 1.5522 0.8615 -1.6624
C 0.3040 0.3543 -0.9445
C 0.5647 -0.4098 0.3550
H -2.7646 -0.2467 0.1644
H -2.9820 -2.8000 -2.8870
H -6.1931 -0.1210 -2.8201
H -0.2152 -2.2312 1.2388
H -1.9579 -1.0646 2.3401
H -0.6328 0.8880 3.2161
H 0.1760 -0.6893 3.2643
H 0.5539 1.5431 1.2883
H 2.5325 -0.5592 2.2036
H 2.1003 0.7698 3.2544
H 2.9505 2.4205 1.7095
H 4.1673 1.2273 2.0946
H 3.5388 0.0768 -0.1400
H 4.4728 1.5446 -0.1610
H 1.8750 2.5526 -0.3581
H 3.0385 2.3773 -1.6385
H 1.2133 1.3648 -2.5700
H 2.1388 0.0006 -1.9969
H -0.2103 -0.2974 -1.6533
H -0.3711 1.1912 -0.7407
H 1.4319 -1.0551 0.2054

Harmonic vibrations (cm^-1): 26, 34, 48, 84, 98, 112, 142, 158, 186, 215, 239, 262, 281, 290, 333, 350, 356, 390, 422, 458, 485, 494, 565, 602, 631, 660, 678, 687, 739, 777, 790, 812, 815, 831, 836, 850, 878, 905, 926, 932, 944, 966, 986, 1002, 1007, 1030, 1039, 1053, 1066, 1094, 1102, 1115, 1123, 1128, 1137, 1146, 1162, 1175, 1213, 1228, 1240, 1245, 1259, 1268, 1283, 1285, 1291, 1303, 1326, 1328, 1345, 1351, 1364, 1371, 1376, 1386, 1390, 1399, 1405, 1407, 1419, 1442, 1485, 1488, 1492, 1496, 1501, 1506, 1521, 1557, 1566, 1658, 1758, 2965, 2998, 3006, 3015, 3017, 3019, 3024, 3025, 3042, 3050, 3059, 3063, 3065, 3068, 3078, 3079, 3096, 3291, 3318, 3512, 3564
Zero-point energy: 915 kJ/mol
Entropy at 298.15 K (vibrations below 60 cm^-1 counted as 60): 546.0 J/(mol K)
Rotational constants (GHz): 0.804, 0.191, 0.174

**O=C[C@@H](/C=C/C(=O)O)C(F)F, C6H6F2O3**

17
O=C[C@@H](/C=C/C(=O)O)C(F)F C6H6F2O3
O -2.8516 0.9614 1.5975
C -1.9638 1.0132 0.7859
C -0.6770 0.2091 0.9503
C 0.1170 0.1422 -0.3124
C 0.3953 -0.9977 -0.9438
C 1.1768 -0.9763 -2.2000
O 1.5783 0.0098 -2.7616
O 1.3940 -2.2246 -2.6595
C 0.1098 0.8495 2.0835
F 0.4953 2.1023 1.7208
F 1.2326 0.1390 2.3321
H -2.0361 1.6554 -0.1062
H -0.9629 -0.7868 1.2912
H 0.4756 1.0719 -0.7395
H 0.0782 -1.9607 -0.5688
H 1.9099 -2.1295 -3.4701
H -0.4714 0.9218 3.0005

Harmonic vibrations (cm^-1): 14, 31, 67, 79, 110, 130, 190, 236, 287, 324, 418, 481, 550, 569, 604, 663, 701, 759, 881, 894, 946, 989, 1016, 1073, 1116, 1150, 1164, 1190, 1234, 1273, 1312, 1338, 1402, 1406, 1412, 1425, 1718, 1779, 1807, 2968, 3084, 3119, 3174, 3200, 3774
Zero-point energy: 311 kJ/mol
Entropy at 298.15 K (vibrations below 60 cm^-1 counted as 60): 449.3 J/(mol K)
Rotational constants (GHz): 1.708, 0.541, 0.480